Effects of one substituent (computed, gas phase, 298.15 K, machine-learned potential, ±0.6 kcal/mol):

Bond dissociation enthalpy

substituent      molecule                     product                              bond dissociation enthalpy (kcal/mol)
formyl           C=Cc1ccc2ccc(C=O)nc2c1       C=Cc1ccc2[c]cc(C=O)nc2c1 + [H]       112.6
carbamoyl        C=Cc1ccc2ccc(C(N)=O)nc2c1    C=Cc1ccc2[c]cc(C(N)=O)nc2c1 + [H]    112.6
bromo            C=Cc1ccc2ccc(Br)nc2c1        C=Cc1ccc2[c]cc(Br)nc2c1 + [H]        112.8
hydroxy          C=Cc1ccc2ccc(O)nc2c1         C=Cc1ccc2[c]cc(O)nc2c1 + [H]         113.0
trifluoromethyl  C=Cc1ccc2ccc(C(F)(F)F)nc2c1  C=Cc1ccc2[c]cc(C(F)(F)F)nc2c1 + [H]  113.1

substituent      molecule                             product                                      bond dissociation enthalpy (kcal/mol)
methyl           CC(NC(=O)c1ccccc1)C(F)(F)F           CC([N]C(=O)c1ccccc1)C(F)(F)F + [H]           107.0
ethynyl          C#CC(NC(=O)c1ccccc1)C(F)(F)F         C#CC([N]C(=O)c1ccccc1)C(F)(F)F + [H]         108.4
methylsulfonyl   CS(=O)(=O)C(NC(=O)c1ccccc1)C(F)(F)F  CS(=O)(=O)C([N]C(=O)c1ccccc1)C(F)(F)F + [H]  108.7
methoxycarbonyl  COC(=O)C(NC(=O)c1ccccc1)C(F)(F)F     COC(=O)C([N]C(=O)c1ccccc1)C(F)(F)F + [H]     109.4
fluoro           O=C(NC(F)C(F)(F)F)c1ccccc1           O=C([N]C(F)C(F)(F)F)c1ccccc1 + [H]           110.2

Deprotonation enthalpy

substituent      molecule                       product                           deprotonation enthalpy (kcal/mol)
carboxy          O=C(O)c1cccc(OP(=O)(O)O)c1     O=C(O)c1cccc(OP(=O)([O-])O)c1     318.1
methoxycarbonyl  COC(=O)c1cccc(OP(=O)(O)O)c1    COC(=O)c1cccc(OP(=O)([O-])O)c1    319.1
benzyl           O=P(O)(O)Oc1cccc(Cc2ccccc2)c1  O=P([O-])(O)Oc1cccc(Cc2ccccc2)c1  321.1
isopropenyl      C=C(C)c1cccc(OP(=O)(O)O)c1     C=C(C)c1cccc(OP(=O)([O-])O)c1     321.3
dimethylamino    CN(C)c1cccc(OP(=O)(O)O)c1      CN(C)c1cccc(OP(=O)([O-])O)c1      323.4